Computed proton affinities (isolated molecules, 298.15 K, from a machine-learned potential, ±0.02 eV):

**CC(=O)CCC(CC=O)c1ccco1**

ion formed: atom, proton affinity (eV)
CC(=[OH+])CCC(CC=O)c1ccco1: O, 9.025
CC(=O)CCC(CC=[OH+])c1ccco1: O, 8.947

**CN(C)c1cccc(Cl)c1C#Cc1cccnn1**

C[NH+](C)c1cccc(Cl)c1C#Cc1cccnn1: N, 10.136
CN(C)c1cccc(Cl)c1C#Cc1cccn[nH+]1: N, 9.954
CN(C)c1cccc(Cl)c1C#Cc1ccc[nH+]n1: N, 9.783

**SC1COC(Br)C1**

[SH2+]C1COC(Br)C1: S, 8.204
SC1C[OH+]C(Br)C1: O, 8.004

**CC(=S)OCC(F)(F)F**

CC(=[SH+])OCC(F)(F)F: S, 8.384

**C#CCPc1ccc(N)cc1**

C#CC[PH2+]c1ccc(N)cc1: P, 9.706
C#CCPc1ccc([NH3+])cc1: N, 9.097

**CCOc1cc(CCO)nnn1**

CCOc1cc(CCO)[nH+]nn1: N, 9.825
CCOc1cc(CCO)n[nH+]n1: N, 9.605
CCOc1cc(CCO)nn[nH+]1: N, 9.473
CC[OH+]c1cc(CCO)nnn1: O, 7.753